# Vibrations of C1CC[C@]23COCC[C@H]2CC[C@@H]3C1, C12H20O, calculated (gas phase, harmonic)

Vibrational wavenumbers, cm⁻¹: 50, 156, 162, 196, 203, 239, 272, 325, 367, 394, 421, 448, 482, 489, 541, 576, 614, 667, 717, 806, 840, 847, 863, 881, 892, 912, 923, 961, 975, 994, 995, 1020, 1042, 1048, 1058, 1073, 1106, 1110, 1131, 1147, 1164, 1178, 1210, 1217, 1226, 1242, 1258, 1275, 1294, 1304, 1309, 1315, 1326, 1340, 1349, 1363, 1370, 1376, 1385, 1389, 1391, 1398, 1404, 1417, 1486, 1489, 1492, 1496, 1498, 1508, 1514, 1519, 1526, 2984, 2991, 3008, 3016, 3017, 3025, 3026, 3028, 3032, 3039, 3050, 3062, 3066, 3069, 3074, 3080, 3085, 3092, 3100, 3103
Zero-point energy: 191.4 kcal/mol
Entropy at 298.15 K (vibrations below 60 cm^-1 counted as 60): 423.0 J/(mol K)
Rotational constants (GHz): 1.303, 0.736, 0.571